Computed enthalpies of homolysis of CSCOC(=O)C(N)C(C)(C)C (isolated molecules, 298.15 K, some bonds left out, ±2 kJ/mol)

bond: radicals formed | enthalpy of homolysis (kJ/mol)
C-H: [CH2]C(C)(C)C(N)C(=O)OCSC + [H] (hydrogen atom) | 423.0
N-H: CSCOC(=O)C([NH])C(C)(C)C + [H] (hydrogen atom) | 420.0
C-O: CSC[O] + CC(C)(C)C(N)[C]=O | 402.3
C-H: [CH2]SCOC(=O)C(N)C(C)(C)C + [H] (hydrogen atom) | 395.9
C-H: CS[CH]OC(=O)C(N)C(C)(C)C + [H] (hydrogen atom) | 393.3
C-C: CSCOC(=O)C(N)[C](C)C + [CH3] (methyl radical) | 364.2
C-C: CSCO[C]=O + CC(C)(C)[CH]N | 360.3
C-H: CSCOC(=O)[C](N)C(C)(C)C + [H] (hydrogen atom) | 340.4
C-N: CSCOC(=O)[CH]C(C)(C)C + [NH2] (amino radical) | 339.2
C-S: [CH3] (methyl radical) + CC(C)(C)C(N)C(=O)OC[S] | 307.3
C-S: C[S] + [CH2]OC(=O)C(N)C(C)(C)C | 300.9
C-C: CSCOC(=O)[CH]N + C[C](C)C (tert-butyl radical) | 282.8